Conformers, calculated (gas phase, atoms numbered as in the SMILES, hydrogens last, from a machine-learned potential, ±0.4 kJ/mol)

N#CCC(=O)/C=C\[C@@H](O)c1ccncc1:

conformer: shape | relative energy (kJ/mol)
- 1: C2-C3-C4-O5 144°; C3-C4-C6-C7 163°; C6-C7-C8-O9 75°; C7-C8-O9-H21 -72°; C7-C8-C10-C11 -120°; hydrogen bond O9-H···O5 2.03 Å | 0.0
- 2: C2-C3-C4-O5 148°; C3-C4-C6-C7 164°; C6-C7-C8-O9 74°; C7-C8-O9-H21 -73°; C7-C8-C10-C11 63°; hydrogen bond O9-H···O5 2.02 Å | 0.1
- 3: C2-C3-C4-O5 143°; C3-C4-C6-C7 -165°; C6-C7-C8-O9 145°; C7-C8-O9-H21 178°; C7-C8-C10-C11 -79° | 2.5
- 4: C2-C3-C4-O5 -145°; C3-C4-C6-C7 -171°; C6-C7-C8-O9 146°; C7-C8-O9-H21 180°; C7-C8-C10-C11 102° | 2.6
- 5: C2-C3-C4-O5 -142°; C3-C4-C6-C7 -165°; C6-C7-C8-O9 136°; C7-C8-O9-H21 -69°; C7-C8-C10-C11 80° | 3.6

N#CCC(=O)/C=C/CO:

- 1: C2-C3-C4-O5 -137°; C3-C4-C6-C7 -177°; C6-C7-C8-O9 -1°; C7-C8-O9-H16 -69° | 0.0
- 2: C2-C3-C4-O5 120°; C3-C4-C6-C7 -3°; C6-C7-C8-O9 -2°; C7-C8-O9-H16 -72° | 1.2
- 3: C2-C3-C4-O5 135°; C3-C4-C6-C7 180°; C6-C7-C8-O9 -3°; C7-C8-O9-H16 174° | 1.4
- 4: C2-C3-C4-O5 -120°; C3-C4-C6-C7 1°; C6-C7-C8-O9 -1°; C7-C8-O9-H16 179° | 2.0
- 5: C2-C3-C4-O5 -120°; C3-C4-C6-C7 6°; C6-C7-C8-O9 131°; C7-C8-O9-H16 -60° | 3.9

N#CCC(=O)/C=C\CO:

- 1: C2-C3-C4-O5 -144°; C3-C4-C6-C7 -167°; C6-C7-C8-O9 -70°; C7-C8-O9-H16 73°; hydrogen bond O9-H···O5 1.99 Å | 0.0
- 2: C2-C3-C4-O5 145°; C3-C4-C6-C7 -161°; C6-C7-C8-O9 -71°; C7-C8-O9-H16 72°; hydrogen bond O9-H···O5 2.02 Å | 0.5
- 3: C2-C3-C4-O5 162°; C3-C4-C6-C7 -161°; C6-C7-C8-O9 -71°; C7-C8-O9-H16 72°; hydrogen bond O9-H···O5 2.00 Å | 0.8
- 4: C2-C3-C4-O5 -2°; C3-C4-C6-C7 -167°; C6-C7-C8-O9 -68°; C7-C8-O9-H16 74°; hydrogen bond O9-H···O5 1.99 Å | 3.1

N#CC[C@@H](O)/C=C\C(=O)C(=O)O:

- 1: C2-C3-C4-O5 58°; C3-C4-O5-H16 -65°; C3-C4-C6-C7 83°; C6-C7-C8-O9 -12°; C7-C8-C10-O11 2°; hydrogen bond O12-H···O9 2.02 Å | 0.0
- 2: C2-C3-C4-O5 -180°; C3-C4-O5-H16 -165°; C3-C4-C6-C7 174°; C6-C7-C8-O9 12°; C7-C8-C10-O11 -1°; hydrogen bond O5-H···O9 2.00 Å; hydrogen bond O12-H···O9 2.02 Å | 1.6
- 3: C2-C3-C4-O5 -61°; C3-C4-O5-H16 57°; C3-C4-C6-C7 84°; C6-C7-C8-O9 -11°; C7-C8-C10-O11 2°; hydrogen bond O12-H···O9 2.01 Å | 2.6
- 4: C2-C3-C4-O5 179°; C3-C4-O5-H16 -169°; C3-C4-C6-C7 137°; C6-C7-C8-O9 -143°; C7-C8-C10-O11 5°; hydrogen bond O5-H···O11 2.02 Å; hydrogen bond O12-H···O9 1.97 Å | 5.4
- 5: C2-C3-C4-O5 -178°; C3-C4-O5-H16 -169°; C3-C4-C6-C7 98°; C6-C7-C8-O9 -2°; C7-C8-C10-O11 -2°; hydrogen bond O12-H···O9 2.01 Å | 6.3

N#CC[C@@H](O)/C=C\C(=O)CF:

- 1: C2-C3-C4-O5 180°; C3-C4-O5-H15 -167°; C3-C4-C6-C7 173°; C6-C7-C8-O9 16°; C7-C8-C10-F11 -2°; hydrogen bond O5-H···O9 1.95 Å | 0.0
- 2: C2-C3-C4-O5 -61°; C3-C4-O5-H15 58°; C3-C4-C6-C7 85°; C6-C7-C8-O9 -16°; C7-C8-C10-F11 -2° | 3.7
- 3: C2-C3-C4-O5 -65°; C3-C4-O5-H15 -167°; C3-C4-C6-C7 166°; C6-C7-C8-O9 18°; C7-C8-C10-F11 5°; hydrogen bond O5-H···O9 2.00 Å | 3.8
- 4: C2-C3-C4-O5 174°; C3-C4-O5-H15 65°; C3-C4-C6-C7 -82°; C6-C7-C8-O9 4°; C7-C8-C10-F11 2°; hydrogen bond O5-H···O9 1.81 Å | 3.9
- 5: C2-C3-C4-O5 66°; C3-C4-O5-H15 -166°; C3-C4-C6-C7 169°; C6-C7-C8-O9 17°; C7-C8-C10-F11 5°; hydrogen bond O5-H···O9 2.00 Å | 5.9

N#CC[C@@H](O)/C=C/C(=O)c1ccc([N+](=O)[O-])cc1:

- 1: C2-C3-C4-O5 176°; C3-C4-O5-H22 179°; C3-C4-C6-C7 94°; C6-C7-C8-O9 -30°; C7-C8-C10-C11 162° | 0.0
- 2: C2-C3-C4-O5 -59°; C3-C4-O5-H22 59°; C3-C4-C6-C7 -128°; C6-C7-C8-O9 -9°; C7-C8-C10-C11 162° | 2.2
- 3: C2-C3-C4-O5 -64°; C3-C4-O5-H22 73°; C3-C4-C6-C7 1°; C6-C7-C8-O9 -28°; C7-C8-C10-C11 -18° | 3.0
- 4: C2-C3-C4-O5 -173°; C3-C4-O5-H22 -175°; C3-C4-C6-C7 -105°; C6-C7-C8-O9 153°; C7-C8-C10-C11 -33° | 4.7
- 5: C2-C3-C4-O5 177°; C3-C4-O5-H22 -171°; C3-C4-C6-C7 -111°; C6-C7-C8-O9 13°; C7-C8-C10-C11 -163° | 5.0